Relaxed molecules, calculated positions (bohr). Atoms in no particular order

H1: at (3.764, -4.924, -1.362)
H2: at (0.321, -2.963, 2.592)
C3: at (-0.092, 0.433, -1.786)
O4: at (4.687, -2.025, 0.900)
H5: at (-3.905, -0.281, -2.848)
H6: at (-4.952, -2.419, 0.962)
C7: at (-3.175, -1.389, 1.052)
H8: at (-3.608, 2.333, -0.820)
C9: at (0.139, 5.485, 2.010)
H10: at (4.380, -2.092, -3.005)
H11: at (0.377, 1.161, -3.657)
H12: at (-0.239, 7.479, 1.678)
C13: at (-0.858, -3.167, 0.920)
O14: at (0.711, 4.490, -0.399)
H15: at (-0.088, -3.307, -3.087)
C16: at (3.473, -2.886, -1.320)
C17: at (-2.902, 0.438, -1.194)
H18: at (-1.524, 4.571, 2.816)
H19: at (1.740, 5.282, 3.288)
H20: at (-1.398, -5.148, 0.784)
H21: at (-3.171, -0.348, 2.828)
H22: at (4.367, -0.240, 1.013)
O23: at (1.304, 1.843, 0.048)
C24: at (0.650, -2.334, -1.417)

SMILES: COO[C@@H]1CCC[C@@H]1CO

H1: at (0.645, -1.599, 2.550)
H2: at (-5.766, 4.386, -0.136)
H3: at (4.488, -2.202, -0.514)
C4: at (-4.367, 2.190, -3.108)
N5: at (-2.084, -1.324, -1.763)
H6: at (4.061, 4.368, 0.998)
C7: at (-0.508, -2.957, -2.564)
C8: at (0.216, -3.612, 2.620)
C9: at (4.223, -4.217, -0.841)
C10: at (-4.432, 2.834, -0.314)
O11: at (-3.040, 0.103, -3.834)
C12: at (2.592, 4.992, 2.296)
C13: at (-1.948, 3.578, 0.640)
H14: at (-5.129, 1.214, 0.744)
H15: at (4.823, -4.684, -2.754)
O16: at (-5.382, 3.411, -4.714)
H17: at (2.709, 7.039, 2.457)
H18: at (5.403, -5.280, 0.468)
H19: at (2.979, 4.180, 4.147)
H20: at (-1.774, -3.851, 3.081)
C21: at (0.104, 4.221, 1.390)
P22: at (0.918, -5.187, -0.376)
H23: at (1.334, -4.522, 4.092)
H24: at (-0.062, -3.081, -4.570)

SMILES: CC#CCC(=O)O/N=C/P(C)C